Computed enthalpies of isomers (isolated molecules, 298.15 K, ±0.01 eV)

C7H14N2O

isomer: enthalpy above the lowest of these (eV)
CC(=O)N[C@H]1CC[C@@H](N)C1: 0.000
CC(=O)N[C@H]1CC[C@H](N)C1: 0.153

C14H19N5S2

C(=N\C1CCCCCCC1)/c1ccc(Nc2nnns2)s1: 0.000
C(=N/C1CCCCCCC1)/c1ccc(Nc2nnns2)s1: 0.283

C10H16F3N

FC(F)(F)NC[C@H]1CC[C@@H]2CCC[C@H]21: 0.397
FC(F)(F)NC[C@H]1CC[C@H]2CCC[C@H]21: 0.031
FC(F)(F)NC[C@H]1CC[C@H]2CCC[C@@H]21: 0.342
FC(F)(F)NC[C@H]1CC[C@@H]2CCC[C@@H]21: 0.000